Effects of one substituent, calculated (gas phase, 298.15 K, from a machine-learned potential, ±2 kJ/mol):

Bond dissociation enthalpy

substituent,molecule,product,bond dissociation enthalpy (kJ/mol)
vinyl,C=CCCCCC(C)(C)C,C=C[CH]CCCC(C)(C)C + [H],357
methylthio,CSCCCCC(C)(C)C,CS[CH]CCCC(C)(C)C + [H],388
aminomethyl,CC(C)(C)CCCCCN,CC(C)(C)CCC[CH]CN + [H],414
methylsulfonyl,CC(C)(C)CCCCS(C)(=O)=O,CC(C)(C)CCC[CH]S(C)(=O)=O + [H],418
trifluoromethyl,CC(C)(C)CCCCC(F)(F)F,CC(C)(C)CCC[CH]C(F)(F)F + [H],428

substituent,molecule,product,bond dissociation enthalpy (kJ/mol)
dimethylamino,CN(C)c1cccc(NC(=O)CO)c1,CN(C)c1c[c]cc(NC(=O)CO)c1 + [H],471
aminomethyl,NCc1cccc(NC(=O)CO)c1,NCc1c[c]cc(NC(=O)CO)c1 + [H],471
isopropyl,CC(C)c1cccc(NC(=O)CO)c1,CC(C)c1c[c]cc(NC(=O)CO)c1 + [H],472
acetyl,CC(=O)c1cccc(NC(=O)CO)c1,CC(=O)c1c[c]cc(NC(=O)CO)c1 + [H],472
trifluoromethyl,O=C(CO)Nc1cccc(C(F)(F)F)c1,O=C(CO)Nc1c[c]cc(C(F)(F)F)c1 + [H],474

Hydrogenation of the C=O bond with [H][H]

substituent,molecule,product,reaction enthalpy (kJ/mol)
bromo,O=C(CBr)Cc1cccs1,OC(CBr)Cc1cccs1,-78
vinyl,C=CCC(=O)Cc1cccs1,C=CCC(O)Cc1cccs1,-70
H,CC(=O)Cc1cccs1,CC(O)Cc1cccs1,-68
4-aminophenyl,Nc1ccc(CC(=O)Cc2cccs2)cc1,Nc1ccc(CC(O)Cc2cccs2)cc1,-67
trimethylsilyl,C[Si](C)(C)CC(=O)Cc1cccs1,C[Si](C)(C)CC(O)Cc1cccs1,-55